Conformers, computed (isolated molecules, atoms numbered as in the SMILES, hydrogens last, from a machine-learned potential, ±0.1 kcal/mol):

**N#CCO[SiH2]CO**

conformer: shape, relative energy (kcal/mol)
- 1: C2-C3-O4-Si5 -85°; C3-O4-Si5-C6 51°; O4-Si5-C6-O7 -68°; Si5-C6-O7-H14 154°, 0.00
- 2: C2-C3-O4-Si5 -81°; C3-O4-Si5-C6 -70°; O4-Si5-C6-O7 58°; Si5-C6-O7-H14 177°, 0.70
- 3: C2-C3-O4-Si5 160°; C3-O4-Si5-C6 68°; O4-Si5-C6-O7 -58°; Si5-C6-O7-H14 -176°, 0.99
- 4: C2-C3-O4-Si5 72°; C3-O4-Si5-C6 -81°; O4-Si5-C6-O7 -176°; Si5-C6-O7-H14 -177°, 1.38
- 5: C2-C3-O4-Si5 -59°; C3-O4-Si5-C6 -33°; O4-Si5-C6-O7 -50°; Si5-C6-O7-H14 -64°, 1.68

**CC[C@H](C)[Si](C)(C)C**

- 1: C1-C2-C3-C4 -61°; C2-C3-Si5-C6 -57°, 0.00
- 2: C1-C2-C3-C4 -175°; C2-C3-Si5-C6 41°, 0.52

**C/N=C(/CC1CCC1)OC**

- 1: N2-C3-C4-C5 -3°; C3-C4-C5-C6 -71°; N2-C3-O9-C10 -180°, 0.00
- 2: N2-C3-C4-C5 -98°; C3-C4-C5-C6 170°; N2-C3-O9-C10 -164°, 0.53
- 3: N2-C3-C4-C5 -89°; C3-C4-C5-C6 -43°; N2-C3-O9-C10 -171°, 0.89
- 4: N2-C3-C4-C5 -98°; C3-C4-C5-C6 72°; N2-C3-O9-C10 -165°, 1.02

**CP(C)[C@]1(/C=N\O)c2cnsc2[C@H]1C=O**

- 1: C1-P2-C4-C5 -44°; P2-C4-C5-N6 87°; C5-N6-O7-H23 174°; C12-C13-C14-O15 -109°, 0.00
- 2: C1-P2-C4-C5 175°; P2-C4-C5-N6 -101°; C5-N6-O7-H23 -178°; C12-C13-C14-O15 -138°, 0.00
- 3: C1-P2-C4-C5 -47°; P2-C4-C5-N6 -95°; C5-N6-O7-H23 -178°; C12-C13-C14-O15 -147°, 0.17
- 4: C1-P2-C4-C5 168°; P2-C4-C5-N6 77°; C5-N6-O7-H23 178°; C12-C13-C14-O15 -108°, 0.34
- 5: C1-P2-C4-C5 62°; P2-C4-C5-N6 83°; C5-N6-O7-H23 175°; C12-C13-C14-O15 39°, 1.41